**Electron affinities of radicals (computed, isolated molecules, 298.15 K, from a machine-learned potential, ±1.7 kJ/mol)**

radical	anion	electron affinity (kJ/mol)
CC([O])=[N+]=[N-]	CC([O-])=[N+]=[N-]	51